## Enthalpies of homolysis, computed (isolated molecules, 298.15 K, ±0.02 eV)

### COCC(N)CN(C)C

bond  radicals formed                           enthalpy of homolysis (eV)
N-H   COCC([NH])CN(C)C + hydrogen atom ([H])    4.383
C-H   [CH2]OCC(N)CN(C)C + hydrogen atom ([H])   4.181
C-H   CO[CH]C(N)CN(C)C + hydrogen atom ([H])    4.142
C-H   COCC(N)[CH]N(C)C + hydrogen atom ([H])    4.019
C-H   [CH2]N(C)CC(N)COC + hydrogen atom ([H])   4.012
C-H   COC[C](N)CN(C)C + hydrogen atom ([H])     3.900
C-N   COC[CH]CN(C)C + amino radical ([NH2])     3.803
C-O   methoxy radical (C[O]) + [CH2]C(N)CN(C)C  3.740
C-O   methyl radical ([CH3]) + CN(C)CC(N)C[O]   3.616
C-N   [CH2]C(N)COC + C[N]C                      3.461
C-C   [CH2]OC + CN(C)C[CH]N                     3.413
C-N   C[N]CC(N)COC + methyl radical ([CH3])     3.366
C-C   COC[CH]N + [CH2]N(C)C                     3.247

### O=Cc1cc[nH]n1

bond  radicals formed                         enthalpy of homolysis (eV)
C-H   O=Cc1[c]c[nH]n1 + hydrogen atom ([H])   5.299
C-H   O=Cc1c[c][nH]n1 + hydrogen atom ([H])   5.198
N-H   O=CC1=N[N]C=C1 + hydrogen atom ([H])    4.841
C-C   formyl radical ([CH]=O) + [c]1cc[nH]n1  4.515
C-H   O=[C]c1cc[nH]n1 + hydrogen atom ([H])   3.998